# Reaction energies, computed (isolated molecules, 298.15 K, machine-learned potential, ±3 kJ/mol)

{"reaction": "O=CCC(=O)NC[SiH3] + OO → O=C(O)CC(=O)NC[SiH3] + O", "type": "oxidation of the C(=O)-H group with hydrogen peroxide", "heat_of_reaction_kj_per_mol": -370.6, "delta_g_kj_per_mol": -364.4}
{"reaction": "O=CCC(=O)NC[SiH3] + CN → CN=CCC(=O)NC[SiH3] + O", "type": "imine formation with methylamine", "heat_of_reaction_kj_per_mol": -1.9, "delta_g_kj_per_mol": 3.1}
{"reaction": "O=CCC(=O)NCc1ccccc1 + ClCl → O=CCC(=O)NCc1ccccc1Cl + Cl", "type": "chlorination of the aromatic ring", "heat_of_reaction_kj_per_mol": -127.1, "delta_g_kj_per_mol": -123.1}
{"reaction": "O=CCC(=O)NCc1ccccc1 + C → CCC=O + O=CNCc1ccccc1", "type": "exchange of groups with methane", "heat_of_reaction_kj_per_mol": 34.1, "delta_g_kj_per_mol": 23.3}
{"reaction": "O=CCNC(=O)CBr + ClCl → O=CC(Cl)NC(=O)CBr + Cl", "type": "chlorination of a saturated carbon", "heat_of_reaction_kj_per_mol": -105.8, "delta_g_kj_per_mol": -101.4}
{"reaction": "O=CCNC(=O)CBr + [H][H] → O=C(CBr)NCCO", "type": "hydrogenation of the C=O bond", "heat_of_reaction_kj_per_mol": -77.8, "delta_g_kj_per_mol": -38.6}
{"reaction": "O=CCNC(=O)CC(F)(F)F + ClCl → O=CC(Cl)NC(=O)CC(F)(F)F + Cl", "type": "chlorination of a saturated carbon", "heat_of_reaction_kj_per_mol": -116.0, "delta_g_kj_per_mol": -112.7}
{"reaction": "O=CCNC(=O)CC(F)(F)F + CO → COC(O)CNC(=O)CC(F)(F)F", "type": "addition of methanol to the carbonyl group", "heat_of_reaction_kj_per_mol": -54.8, "delta_g_kj_per_mol": 2.2}
{"reaction": "O=CCNC(=O)CCl + [H][H] → O=C(CCl)NCCO", "type": "hydrogenation of the C=O bond", "heat_of_reaction_kj_per_mol": -77.8, "delta_g_kj_per_mol": -38.4}
{"reaction": "O=CCNC(=O)CCl + O → O=C(CCl)NCC(O)O", "type": "hydration of the carbonyl group", "heat_of_reaction_kj_per_mol": -39.3, "delta_g_kj_per_mol": 12.1}
{"reaction": "O=CCNC(=O)CO + C → CC=O + CNC(=O)CO", "type": "exchange of groups with methane", "heat_of_reaction_kj_per_mol": 17.6, "delta_g_kj_per_mol": 4.6}
{"reaction": "O=CCNC(=O)CO + OO → O=C(O)CNC(=O)CO + O", "type": "oxidation of the C(=O)-H group with hydrogen peroxide", "heat_of_reaction_kj_per_mol": -367.5, "delta_g_kj_per_mol": -362.3}
{"reaction": "O=NOCC(=O)NCCl + O → O=NOCC(=O)NCO + Cl", "type": "exchange of chlorine for hydroxyl", "heat_of_reaction_kj_per_mol": 3.1, "delta_g_kj_per_mol": 6.5}
{"reaction": "O=NOCC(=O)NCCl + O → NCCl + O=NOCC(=O)O", "type": "hydrolysis of the C(=O)-N bond", "heat_of_reaction_kj_per_mol": 17.2, "delta_g_kj_per_mol": 11.4}
{"reaction": "O=NOCC(=O)NCF + ClCl → O=NOCC(=O)NC(F)Cl + Cl", "type": "chlorination of a saturated carbon", "heat_of_reaction_kj_per_mol": -120.2, "delta_g_kj_per_mol": -117.6}
{"reaction": "O=NOCC(=O)NCF + C → CCON=O + O=CNCF", "type": "exchange of groups with methane", "heat_of_reaction_kj_per_mol": 29.0, "delta_g_kj_per_mol": 19.6}
{"reaction": "[N-]=[N+]=CCC(=O)NCC1CC1 + C → CC(=O)NCC1CC1 + CC=[N+]=[N-]", "type": "exchange of groups with methane", "heat_of_reaction_kj_per_mol": 6.0, "delta_g_kj_per_mol": -8.3}
{"reaction": "[N-]=[N+]=CCC(=O)NCC1CC1 + [H][H] → CC(C)CNC(=O)CC=[N+]=[N-]", "type": "opening of the three-membered ring with hydrogen", "heat_of_reaction_kj_per_mol": -161.2, "delta_g_kj_per_mol": -128.0}
{"reaction": "[N-]=[N+]=CCC(=O)NCCc1ccccc1 + O → NCCc1ccccc1 + [N-]=[N+]=CCC(=O)O", "type": "hydrolysis of the C(=O)-N bond", "heat_of_reaction_kj_per_mol": 37.3, "delta_g_kj_per_mol": 26.3}
{"reaction": "[N-]=[N+]=CCC(=O)NCCc1ccccc1 + O[N+](=O)[O-] → [N-]=[N+]=CCC(=O)NCCc1ccc([N+](=O)[O-])cc1 + O", "type": "nitration of the aromatic ring with nitric acid", "heat_of_reaction_kj_per_mol": -127.7, "delta_g_kj_per_mol": -121.3}
{"reaction": "[N-]=[N+]=NC(=O)CC(=O)NCBr + C → CCC(=O)N=[N+]=[N-] + O=CNCBr", "type": "exchange of groups with methane", "heat_of_reaction_kj_per_mol": 37.3, "delta_g_kj_per_mol": 24.2}
{"reaction": "[N-]=[N+]=NC(=O)CC(=O)NCBr + ClCl → [N-]=[N+]=NC(=O)C(Cl)C(=O)NCBr + Cl", "type": "chlorination of a saturated carbon", "heat_of_reaction_kj_per_mol": -91.8, "delta_g_kj_per_mol": -89.4}
{"reaction": "[N-]=[N+]=NC(=O)CC(=O)NCC=O + NO → [N-]=[N+]=NC(=O)CC(=O)NCC=NO + O", "type": "oxime formation", "heat_of_reaction_kj_per_mol": -51.9, "delta_g_kj_per_mol": -45.4}
{"reaction": "[N-]=[N+]=NC(=O)CC(=O)NCC=O + CO → COC(O)CNC(=O)CC(=O)N=[N+]=[N-]", "type": "addition of methanol to the carbonyl group", "heat_of_reaction_kj_per_mol": -60.3, "delta_g_kj_per_mol": -3.0}